# Conformers, computed (gas phase, atoms numbered as in the SMILES, hydrogens last, ±0.1 kcal/mol)

## O=[N+]([O-])c1ccc([C@@H](O)CCO)cc1

conformer: shape | ΔE (kcal/mol)
1: O1-N2-C4-C5 179°; C6-C7-C8-O9 -20°; C7-C8-O9-H18 165°; C7-C8-C10-C11 174°; C8-C10-C11-O12 62°; hydrogen bond O9-H···O12 1.94 Å | 0.00
2: O1-N2-C4-C5 1°; C6-C7-C8-O9 -12°; C7-C8-O9-H18 88°; C7-C8-C10-C11 -57°; C8-C10-C11-O12 -61°; hydrogen bond O9-H···O12 1.93 Å | 0.01
3: O1-N2-C4-C5 -1°; C6-C7-C8-O9 144°; C7-C8-O9-H18 -62°; C7-C8-C10-C11 179°; C8-C10-C11-O12 75°; hydrogen bond O12-H···O9 2.01 Å | 0.51
4: O1-N2-C4-C5 0°; C6-C7-C8-O9 145°; C7-C8-O9-H18 -64°; C7-C8-C10-C11 58°; C8-C10-C11-O12 57° | 1.04

## O[SiH2]OCC(F)F

1: H8-O1-Si2-O3 64°; O1-Si2-O3-C4 -90°; Si2-O3-C4-C5 88°; O3-C4-C5-F6 -67° | 0.00
2: H8-O1-Si2-O3 47°; O1-Si2-O3-C4 46°; Si2-O3-C4-C5 -112°; O3-C4-C5-F6 66° | 0.58
3: H8-O1-Si2-O3 -69°; O1-Si2-O3-C4 -72°; Si2-O3-C4-C5 -128°; O3-C4-C5-F6 -174° | 1.17
4: H8-O1-Si2-O3 -67°; O1-Si2-O3-C4 -59°; Si2-O3-C4-C5 159°; O3-C4-C5-F6 -68° | 1.18
5: H8-O1-Si2-O3 45°; O1-Si2-O3-C4 50°; Si2-O3-C4-C5 -109°; O3-C4-C5-F6 60° | 1.73

## CN/C=C\n1nnnc1CC(=O)[C@@H]1NCCC[C@@]1(Br)B(O)O

1: C1-N2-C3-C4 161°; C3-C4-N5-N6 5°; N8-C9-C10-C11 112°; C9-C10-C11-O12 4°; C10-C11-C13-N14 -13°; C11 on C13 equatorial; Br19 on C18 axial; B20 on C18 equatorial; hydrogen bond N2-H···N6 2.07 Å | 0.00
2: C1-N2-C3-C4 156°; C3-C4-N5-N6 88°; N8-C9-C10-C11 -100°; C9-C10-C11-O12 3°; C10-C11-C13-N14 -11°; C11 on C13 equatorial; Br19 on C18 axial; B20 on C18 equatorial; hydrogen bond N2-H···O12 2.30 Å | 2.81

## O/N=C\c1cncnc1O

1: H11-O1-N2-C3 180°; N2-C3-C4-C5 2°; N8-C9-O10-H15 0° | 0.00
2: H11-O1-N2-C3 -179°; N2-C3-C4-C5 -151°; N8-C9-O10-H15 162°; hydrogen bond O10-H···O1 1.72 Å | 1.93
3: H11-O1-N2-C3 179°; N2-C3-C4-C5 122°; N8-C9-O10-H15 -1° | 2.90
4: H11-O1-N2-C3 177°; N2-C3-C4-C5 40°; N8-C9-O10-H15 -172° | 6.34

## C[C@@H]1C[C@@H](S(=O)(=O)Nc2cccc3ccccc23)O[C@H](NO)S1

1: C3-C4-S5-O6 70°; C4-S5-N8-C9 72°; S5-N8-C9-C10 70°; O19-C20-N21-O22 83°; C20-N21-O22-H41 -107° | 0.00
2: C3-C4-S5-O6 63°; C4-S5-N8-C9 51°; S5-N8-C9-C10 61°; O19-C20-N21-O22 84°; C20-N21-O22-H41 -107° | 0.04
3: C3-C4-S5-O6 -63°; C4-S5-N8-C9 -64°; S5-N8-C9-C10 -59°; O19-C20-N21-O22 84°; C20-N21-O22-H41 -113°; C1 on C2 axial; S5 on C4 equatorial; N21 on C20 axial | 0.12
4: C3-C4-S5-O6 -65°; C4-S5-N8-C9 53°; S5-N8-C9-C10 43°; O19-C20-N21-O22 92°; C20-N21-O22-H41 -113° | 0.23
5: C3-C4-S5-O6 -178°; C4-S5-N8-C9 -71°; S5-N8-C9-C10 -62°; O19-C20-N21-O22 164°; C20-N21-O22-H41 104°; C1 on C2 axial; S5 on C4 equatorial; N21 on C20 axial | 2.87

## C[C@@H]1C[C@H](S(=O)(=O)Nc2cccc3ccccc23)O[C@@H](NO)S1

1: C3-C4-S5-O6 176°; C4-S5-N8-C9 69°; S5-N8-C9-C10 62°; O19-C20-N21-O22 -162°; C20-N21-O22-H41 -104°; C1 on C2 equatorial; S5 on C4 equatorial; N21 on C20 axial | 0.00
2: C3-C4-S5-O6 67°; C4-S5-N8-C9 66°; S5-N8-C9-C10 64°; O19-C20-N21-O22 -164°; C20-N21-O22-H41 -100°; C1 on C2 equatorial; S5 on C4 equatorial; N21 on C20 axial | 0.53
3: C3-C4-S5-O6 -65°; C4-S5-N8-C9 78°; S5-N8-C9-C10 66°; O19-C20-N21-O22 -65°; C20-N21-O22-H41 -120° | 0.78
4: C3-C4-S5-O6 172°; C4-S5-N8-C9 63°; S5-N8-C9-C10 61°; O19-C20-N21-O22 -75°; C20-N21-O22-H41 104° | 0.96